## Bird cut from copper chloride, Cu12Cl12, computed

Root-mean-square spreads of the atoms along three axes (Å): as cut 4.3 × 3.0 × 1.2, relaxed 3.0 × 2.0 × 1.4

Energy released: 13.8 eV, ±2%

## Chain link cut from silver, Ag60

Root-mean-square spreads of the atoms along three axes (Å): as cut 6.1 × 5.5 × 1.0, relaxed 3.7 × 2.9 × 1.9

Energy released: 35.6 eV, error not measured

## Horse cut from zinc oxide, Zn21O21

Root-mean-square spreads of the atoms along three axes (Å): as cut 4.6 × 2.6 × 1.5, relaxed 3.3 × 2.1 × 1.5

Energy released: 37.3 eV, ±2%

As cut (Å):
O -5.71 1.13 -1.18
Zn -4.54 -2.24 -2.27
Zn -4.55 -0.02 -4.59
Zn -4.53 0.03 0.01
Zn -4.54 2.25 -2.31
O -3.43 -1.13 -1.08
O -3.42 1.13 -3.40
O -3.38 1.14 1.16
O -3.39 3.45 -1.12
Zn -2.29 -0.03 -2.23
Zn -2.27 0.00 2.31
Zn -2.27 2.29 -4.56
Zn -2.31 2.29 -0.03
O -1.14 -1.10 1.15
O -1.13 1.10 -1.13
Zn 0.03 0.03 -0.01
O 1.15 1.12 1.16
Zn 2.28 0.03 2.25
Zn 2.30 2.27 -0.03
O 3.44 -1.16 -3.43
O 3.44 -1.12 1.16
O 3.41 1.15 -1.12
O 3.42 3.41 -3.42
Zn 4.56 -2.26 -2.26
Zn 4.57 -0.02 -4.54
Zn 4.53 -0.01 -0.01
Zn 4.54 0.02 4.50
Zn 4.55 2.26 -2.29
Zn 4.52 2.27 2.27
O 5.69 -1.14 -5.67
O 5.74 -1.14 -1.14
O 5.74 -1.11 3.41
O 5.73 1.17 -3.42
O 5.71 1.11 1.15
O 5.72 1.15 5.73
O 5.69 3.42 -1.15
Zn 6.84 -0.01 2.27
Zn 6.85 -0.02 6.82
Zn 6.80 2.28 4.57
O 7.96 -1.17 5.70
O 7.95 1.17 3.42
Zn 9.11 0.05 4.52

Relaxed (Å):
O (-3.32, 0.47, -2.16); Zn (-0.19, -1.74, -1.00); Zn (-1.83, -0.59, -2.82); Zn (-3.09, -0.14, -0.40); Zn (-2.13, 2.00, -2.00); O (-1.34, -0.89, 0.21); O (-0.60, 0.77, -2.08); O (-3.39, 0.79, 1.22); O (-2.00, 3.41, -0.77); Zn (-0.04, 0.72, -0.07); Zn (-1.99, -0.03, 2.21); Zn (-0.15, 3.53, -0.22); Zn (-2.46, 2.38, 0.79); O (-0.81, 0.04, 3.53); O (-0.57, 2.12, 1.19); Zn (0.41, 1.21, 2.89); O (2.10, 1.77, 2.56); Zn (3.44, 0.45, 2.42); Zn (2.48, 2.42, 0.78); O (1.93, 1.75, -3.49); O (3.07, -1.29, 1.52); O (1.83, 0.89, -0.46); O (1.65, 3.74, -0.44); Zn (1.33, 0.30, -2.50); Zn (3.78, 1.79, -4.04); Zn (2.80, -0.85, -0.41); Zn (4.50, -2.34, 1.42); Zn (2.35, 2.92, -2.00); Zn (4.57, 1.35, -1.08); O (4.70, 1.30, -5.52); O (1.45, -1.53, -1.73); O (6.15, -2.73, 0.83); O (4.24, 2.63, -2.36); O (4.58, -0.57, -1.20); O (5.13, 0.61, 3.37); O (4.38, 1.74, 0.81); Zn (6.12, -1.12, -0.35); Zn (6.26, -0.56, 4.08); Zn (5.94, 1.07, 1.63); O (7.49, -1.81, 3.86); O (7.19, -0.14, 0.91); Zn (7.38, -1.76, 2.02)

## Letter cut from lithium fluoride, Li11F11, heated, 1.5 ps at each temperature

temperature (K)  bonds left from before heating  pieces  outcome
300              100%                            1       bends but holds
700              93%                             1       bends but holds
1100             79%                             1       rearranges
1600             55%                             1       loses its order
2200             24%                             1       loses its order

Relaxed (Å):
Li -3.09 0.02 1.86
F -4.54 0.02 2.69
Li -3.54 0.01 4.13
F -3.41 0.01 5.88
Li -3.88 0.01 7.55
F -1.93 0.01 3.15
Li -1.71 0.01 6.70
F -2.39 0.01 8.32
Li -0.34 0.00 3.92
F -0.23 0.00 5.72
F 2.62 -0.01 -0.17
Li 2.00 -0.01 1.45
F 1.18 -0.01 3.02
Li 1.38 -0.01 6.44
F 2.09 -0.02 8.05
Li 3.22 -0.02 9.36
Li 4.14 -0.01 0.56
F 3.76 -0.01 2.25
Li 2.84 -0.01 3.77
F 2.95 -0.01 5.52
Li 3.77 -0.02 7.10
F 4.71 -0.02 8.56

## Ring cut from potassium bromide, K18Br18

Root-mean-square spreads of the atoms along three axes (Å): as cut 6.7 × 6.5 × 1.4, relaxed 5.6 × 2.6 × 1.8

Energy released: 21.4 eV, ±2%

As cut (Å):
K (-9.58, -3.19, -0.03); Br (-9.61, -0.00, 0.01); K (-9.58, 3.22, 0.00); Br (-6.42, -9.60, -0.00); K (-6.42, -6.39, -0.04); Br (-6.40, -3.20, 0.02); K (-6.42, -0.02, -0.01); Br (-6.42, 3.19, -0.06); K (-6.38, 3.21, 3.21); K (-6.38, 6.40, -0.03); K (-3.17, -9.60, 0.01); Br (-3.22, -9.58, 3.22); Br (-3.16, 6.42, 0.00); K (-3.19, 6.37, 3.18); K (-3.22, 9.61, -0.05); Br (-0.00, -9.61, 0.02); K (0.01, -9.60, 3.22); K (0.00, 6.41, -0.00); Br (-0.00, 9.62, 0.04); K (3.19, -9.57, 0.02); Br (3.18, -9.60, 3.21); Br (3.19, 6.39, 0.02); K (3.19, 9.61, -0.01); Br (6.40, -9.57, 0.00); K (6.40, -6.43, -0.01); Br (6.42, 3.21, -0.01); K (6.40, 6.42, 0.02); Br (6.38, 6.41, 3.26); Br (9.57, -6.46, 0.00); K (9.58, -3.19, -0.00); Br (9.58, -3.20, 3.17); Br (9.61, 0.03, -0.00); K (9.59, -0.02, 3.20); K (9.60, 3.21, -0.05); Br (9.57, 3.21, 3.22); Br (9.62, 6.43, -0.02)

Relaxed (Å):
K -2.40 -6.11 -1.03
Br -4.05 -4.13 -2.88
K -5.27 -2.95 -0.32
Br -0.46 -7.81 0.80
K -1.47 -6.27 3.39
Br -3.60 -4.70 1.65
K -1.83 -1.88 -2.85
Br -3.24 -0.60 -0.25
K -1.23 -2.58 1.40
K -1.16 1.71 -0.48
K 1.14 -9.60 2.78
Br 0.04 -8.18 5.34
Br -0.54 8.14 0.12
K 0.54 6.65 2.63
K 1.86 10.02 -0.12
Br 3.62 -7.79 2.62
K 2.47 -6.29 5.02
K 1.72 6.31 -1.26
Br 3.27 8.82 -2.58
K 2.13 -5.75 0.67
Br 0.99 -4.02 3.35
Br 3.43 7.72 1.48
K 5.46 7.44 -0.97
Br -0.04 -4.01 -1.23
K 2.19 -1.93 -1.58
Br 0.73 3.94 0.77
K 4.01 4.62 2.27
Br 1.92 4.78 4.68
Br 4.22 -3.40 0.14
K 3.33 -1.71 2.54
Br 0.85 -0.23 1.15
Br 0.59 0.48 -2.79
K 1.25 2.08 3.38
K 2.85 1.86 -0.55
Br 4.17 1.41 2.39
Br 4.46 4.52 -0.97

## Wagon cut from potassium bromide, K17Br17

Root-mean-square spreads of the atoms along three axes (Å): as cut 4.9 × 4.3 × 3.0, relaxed 5.1 × 3.1 × 1.9

Energy released: 9.0 eV, ±2%